# Computed proton affinities (isolated molecules, 298.15 K, machine-learned potential, ±2 kJ/mol)

## COc1ccc2cccc(C(C)=O)c2c1

ion formed: atom | proton affinity (kJ/mol)
- COc1ccc2cccc(C(C)=[OH+])c2c1: O | 888.2
- C[OH+]c1ccc2cccc(C(C)=O)c2c1: O | 799.3

## COc1cc2ccc(CO)cc2o1

- C[OH+]c1cc2ccc(CO)cc2o1: O | 752.6

## CC(=O)NCOCc1ccncc1

- CC(=O)NCOCc1cc[nH+]cc1: N | 964.0
- CC(=[OH+])NCOCc1ccncc1: O | 884.9

## CN(C)CC(=O)OCc1cccs1

- C[NH+](C)CC(=O)OCc1cccs1: N | 967.5

## CC(=O)NCNS(=O)(=O)c1cccc(C(C)C)c1

- CC(=[OH+])NCNS(=O)(=O)c1cccc(C(C)C)c1: O | 913.8

## COC(=O)C(C)F

- COC(=[OH+])C(C)F: O | 822.0
- C[OH+]C(=O)C(C)F: O | 740.5

## COC(=O)c1ccccc1CCc1ccccc1

- COC(=[OH+])c1ccccc1CCc1ccccc1: O | 884.3
- C[OH+]C(=O)c1ccccc1CCc1ccccc1: O | 827.2

## COc1ccncc1C#N

- COc1cc[nH+]cc1C#N: N | 910.7
- COc1ccncc1C#[NH+]: N | 818.6
- C[OH+]c1ccncc1C#N: O | 717.9

## CCc1cccc(C(N)=O)c1

- CCc1cccc(C(N)=[OH+])c1: O | 900.2

## C=CN1CC1

- C=C[NH+]1CC1: N | 919.8

## O=[N+]([O-])C1CCN(CO)C1

- O=[N+]([O-])C1CC[NH+](CO)C1: N | 925.4